## Computed conformers (gas phase, atoms numbered as in the SMILES, hydrogens last, ±0.004 eV)

### CN(C)C/C=C\c1cccc(O)c1

conformer  shape                                                                       energy above the lowest (eV)
1          C1-N2-C4-C5 60°; N2-C4-C5-C6 91°; C5-C6-C7-C8 147°; C10-C11-O12-H27 179°    0.000
2          C1-N2-C4-C5 61°; N2-C4-C5-C6 90°; C5-C6-C7-C8 -33°; C10-C11-O12-H27 -179°   0.035
3          C1-N2-C4-C5 69°; N2-C4-C5-C6 -144°; C5-C6-C7-C8 145°; C10-C11-O12-H27 1°    0.037
4          C1-N2-C4-C5 170°; N2-C4-C5-C6 142°; C5-C6-C7-C8 39°; C10-C11-O12-H27 -180°  0.039
5          C1-N2-C4-C5 -69°; N2-C4-C5-C6 132°; C5-C6-C7-C8 -50°; C10-C11-O12-H27 180°  0.075

### CN(C)c1cccc(/C=C/CC(C)(C)C)c1

conformer  shape                                                                           energy above the lowest (eV)
1          C1-N2-C4-C5 163°; C7-C8-C9-C10 1°; C9-C10-C11-C12 -113°; C10-C11-C12-C13 62°    0.000
2          C1-N2-C4-C5 164°; C7-C8-C9-C10 166°; C9-C10-C11-C12 -113°; C10-C11-C12-C13 62°  0.000
3          C1-N2-C4-C5 -163°; C7-C8-C9-C10 5°; C9-C10-C11-C12 113°; C10-C11-C12-C13 179°   0.000
4          C1-N2-C4-C5 162°; C7-C8-C9-C10 9°; C9-C10-C11-C12 114°; C10-C11-C12-C13 -61°    0.001
5          C1-N2-C4-C5 164°; C7-C8-C9-C10 165°; C9-C10-C11-C12 112°; C10-C11-C12-C13 179°  0.002